**Computed deprotonation enthalpies (gas phase, 298.15 K, from a machine-learned potential, ±0.7 kcal/mol)**

NC(=O)C(Cl)(CCCO)C(F)(C#CBr)S(=O)(=O)c1onnc1O

ion formed: atom, deprotonation enthalpy (kcal/mol)
NC(=O)C(Cl)(CCCO)C(F)(C#CBr)S(=O)(=O)c1onnc1[O-]: O, 311.3
[NH-]C(=O)C(Cl)(CCCO)C(F)(C#CBr)S(=O)(=O)c1onnc1O: N, 317.6

NC(=O)C(O)(O)Cc1ccc(Cl)cc1

[NH-]C(=O)C(O)(O)Cc1ccc(Cl)cc1: N, 343.3
NC(=O)C([O-])(O)Cc1ccc(Cl)cc1: O, 343.7